**Electron affinities of radicals, calculated (isolated molecules, 298.15 K, from a machine-learned potential, ±0.5 kcal/mol)**

| radical | anion | electron affinity (kcal/mol) |
| --- | --- | --- |
| CC1CC([CH]C(=O)O)NCC1N | CC1CC([CH-]C(=O)O)NCC1N | 43.4 |
| CC1CC(CC([O])=O)NCC1N | CC1CC(CC(=O)[O-])NCC1N | 84.9 |
| CC1CC(CC(=O)O)NCC1[NH] | CC1CC(CC(=O)O)NCC1[NH-] | 33.9 |
| CC1CC(F)CC([S])S1 | CC1CC(F)CC([S-])S1 | 59.3 |